**Geometry (computed, isolated molecules, Å, at the energy minimum)**

**CCc1ccc(C(C)=O)c(NCOC(=O)c2ccsn2)c1, C15H16N2O3S**

37
CCc1ccc(C(C)=O)c(NCOC(=O)c2ccsn2)c1 C15H16N2O3S
C 2.194 3.121 -2.510
C 1.940 1.615 -2.458
C 1.758 1.132 -1.046
C 2.869 0.809 -0.260
C 2.684 0.382 1.039
C 1.409 0.272 1.615
C 1.271 -0.211 3.001
C 2.520 -0.513 3.797
O 0.179 -0.383 3.531
C 0.283 0.624 0.828
N -0.982 0.573 1.356
C -2.138 0.937 0.640
O -2.479 0.005 -0.422
C -3.010 -1.142 0.005
O -3.266 -1.397 1.156
C -3.268 -2.105 -1.099
C -3.809 -3.393 -0.858
C -3.941 -4.067 -2.041
S -3.397 -3.068 -3.305
N -3.000 -1.798 -2.357
C 0.488 1.030 -0.501
H 2.339 3.455 -3.536
H 3.083 3.382 -1.936
H 1.351 3.667 -2.087
H 2.780 1.088 -2.913
H 1.052 1.371 -3.042
H 3.865 0.876 -0.676
H 3.549 0.117 1.629
H 3.160 0.365 3.869
H 2.216 -0.827 4.790
H 3.096 -1.308 3.326
H -1.067 0.108 2.249
H -2.974 0.998 1.329
H -2.006 1.876 0.109
H -4.068 -3.763 0.119
H -4.318 -5.062 -2.208
H -0.365 1.231 -1.134

Rotational constants (GHz): 0.373, 0.162, 0.129

**CCO[C@@]1(S)[C@@H](/C=C\c2ccc3ncnnc3c2)[C@@H]1C(=O)O, C15H15N3O3S**

37
CCO[C@@]1(S)[C@@H](/C=C\c2ccc3ncnnc3c2)[C@@H]1C(=O)O C15H15N3O3S
C -1.567 -3.063 3.769
C -1.054 -2.946 2.356
O 0.304 -2.500 2.429
C 0.849 -2.181 1.200
S 1.011 -3.503 0.007
C 0.576 -0.802 0.635
C -0.360 0.103 1.322
C -0.933 1.197 0.797
C -0.723 1.770 -0.540
C 0.545 1.718 -1.199
C 0.733 2.261 -2.440
C -0.346 2.901 -3.094
N -0.191 3.449 -4.322
C -1.268 4.019 -4.805
N -2.493 4.116 -4.213
N -2.655 3.598 -3.033
C -1.594 2.979 -2.444
C -1.767 2.416 -1.161
C 1.907 -1.118 1.290
C 3.112 -1.172 0.424
O 3.166 -0.818 -0.725
O 4.171 -1.667 1.091
H -0.964 -3.771 4.334
H -2.597 -3.414 3.761
H -1.532 -2.100 4.273
H -1.088 -3.905 1.837
H -1.639 -2.227 1.776
H 1.919 -4.194 0.709
H 0.634 -0.738 -0.442
H -0.608 -0.161 2.342
H -1.656 1.721 1.412
H 1.384 1.256 -0.700
H 1.692 2.225 -2.936
H -1.208 4.474 -5.784
H -2.739 2.502 -0.693
H 2.071 -0.762 2.298
H 4.911 -1.664 0.470

Rotational constants (GHz): 0.468, 0.125, 0.108

**CCO[C@@]1(S)[C@H](/C=C\c2ccc3ncnnc3c2)[C@H]1C(=O)O, C15H15N3O3S**

37
CCO[C@@]1(S)[C@H](/C=C\c2ccc3ncnnc3c2)[C@H]1C(=O)O C15H15N3O3S
C 1.808 -2.505 4.066
C 1.983 -2.378 2.574
O 0.706 -2.578 1.976
C 0.643 -2.225 0.650
S 1.538 -3.252 -0.519
C -0.676 -1.686 0.215
C -1.300 -2.045 -1.080
C -1.637 -1.204 -2.067
C -1.459 0.254 -2.085
C -1.093 0.865 -3.324
C -0.843 2.205 -3.428
C -0.954 3.019 -2.276
N -0.686 4.343 -2.332
C -0.813 4.976 -1.191
N -1.179 4.450 0.013
N -1.450 3.180 0.078
C -1.347 2.433 -1.055
C -1.615 1.047 -0.973
C 0.507 -0.743 0.290
C 0.492 0.280 1.361
O -0.139 0.226 2.384
O 1.283 1.327 1.043
H 1.411 -3.487 4.316
H 1.117 -1.746 4.426
H 2.766 -2.380 4.567
H 2.683 -3.124 2.188
H 2.357 -1.384 2.307
H 2.735 -2.679 -0.340
H -1.339 -1.574 1.067
H -1.492 -3.101 -1.234
H -2.037 -1.636 -2.977
H -0.998 0.233 -4.197
H -0.553 2.666 -4.361
H -0.608 6.037 -1.170
H -1.940 0.649 -0.022
H 0.965 -0.440 -0.639
H 1.165 1.976 1.751

Rotational constants (GHz): 0.479, 0.174, 0.141

**C=C[C@@]1(C(=O)c2ccc3snnc3n2)CCNc2cnccc21, C16H13N5OS**

36
C=C[C@@]1(C(=O)c2ccc3snnc3n2)CCNc2cnccc21 C16H13N5OS
C 3.138 -1.527 1.082
C 2.320 -1.678 0.043
C 0.952 -1.050 -0.103
C 0.833 -0.474 -1.521
O 1.652 -0.709 -2.383
C -0.340 0.413 -1.864
C -0.267 1.175 -3.049
C -1.309 2.007 -3.396
C -2.412 2.033 -2.535
S -3.888 2.874 -2.556
N -4.393 2.119 -1.076
N -3.536 1.318 -0.613
C -2.388 1.223 -1.387
N -1.376 0.430 -1.040
C -0.109 -2.176 0.043
C -0.328 -2.502 1.509
N -0.847 -1.320 2.174
C -0.138 -0.143 2.004
C -0.302 0.926 2.898
N 0.308 2.097 2.788
C 1.139 2.262 1.750
C 1.368 1.271 0.811
C 0.720 0.043 0.918
H 4.081 -2.054 1.115
H 2.898 -0.877 1.911
H 2.604 -2.328 -0.776
H 0.616 1.088 -3.663
H -1.275 2.607 -4.293
H 0.242 -3.059 -0.492
H -1.056 -1.855 -0.385
H -1.063 -3.299 1.604
H 0.612 -2.845 1.955
H -1.176 -1.468 3.113
H -0.975 0.808 3.741
H 1.636 3.220 1.678
H 2.060 1.448 -0.004

Rotational constants (GHz): 0.418, 0.192, 0.167